**Conformers of CO[C@](C)(O)C(C)(C)C, calculated (isolated molecules, atoms numbered as in the SMILES, hydrogens last, ±0.4 kJ/mol)**

| conformer | shape | ΔE (kJ/mol) |
| --- | --- | --- |
| 1 | C1-O2-C3-C4 53°; O2-C3-O5-H16 -59°; O2-C3-C6-C7 -180° | 0.0 |
| 2 | C1-O2-C3-C4 64°; O2-C3-O5-H16 94°; O2-C3-C6-C7 179° | 9.0 |
| 3 | C1-O2-C3-C4 170°; O2-C3-O5-H16 66°; O2-C3-C6-C7 78° | 13.7 |